Acidities, calculated (gas phase, 298.15 K, ±0.5 kcal/mol):

N#CCCCBr:

ion formed    atom  deprotonation enthalpy (kcal/mol)
N#C[CH-]CCBr  C     363.1

C1CNC2NCCC2C1:

ion formed        atom  deprotonation enthalpy (kcal/mol)
C1C[N-]C2NCCC2C1  N     384.9
C1CNC2[N-]CCC2C1  N     386.1

CC(=O)NCC(F)F:

ion formed          atom  deprotonation enthalpy (kcal/mol)
CC(=O)[N-]CC(F)F    N     351.4
[CH2-]C(=O)NCC(F)F  C     368.9